**Computed isomers of C9H9FN4O3S (isolated molecules, 298.15 K, ±3 kJ/mol)**

isomer                               enthalpy above the lowest of these (kJ/mol)
CCc1nc(NS(=O)(=O)c2nnco2)ccc1F       0
NS(=O)(=O)c1onnc1N[C@@H](F)c1ccccc1  55